Bond lengths and angles of C=C[C@H]1C=C[C@H](Br)C=C1 (calculated, gas phase, atoms numbered as in the SMILES, hydrogens last)

bond: length (Å)
C1=C2: 1.332
C2-C3: 1.509
C3-C4: 1.500
C4=C5: 1.334
C5-C6: 1.484
C6-Br7: 1.994
C6-C8: 1.484
C8=C9: 1.334
C9-C3: 1.500
C1-H10: 1.080
C1-H11: 1.082
C2-H12: 1.085
C3-H13: 1.096
C4-H14: 1.083
C5-H15: 1.082
C6-H16: 1.087
C8-H17: 1.081
C9-H18: 1.083

angle: value (degrees)
C1-C2-C3: 124.3
C2-C3-C4: 109.9
C2-C3-C9: 110.3
C4-C3-C9: 112.1
C3-C4-C5: 124.1
C4-C5-C6: 122.7
C5-C6-Br7: 108.2
C5-C6-C8: 114.4
Br7-C6-C8: 108.3
C6-C8-C9: 122.7
C8-C9-C3: 124.1